Relaxed molecules: computed positions (Å); atoms in the order of the SMILES, hydrogens last

19
C5H10O2SSi
C 3.613 1.118 -0.504
S 3.078 0.243 -1.984
C 1.343 0.622 -1.914
O 0.738 -0.069 -0.808
C -0.587 0.142 -0.681
O -1.226 0.840 -1.427
C -1.125 -0.599 0.486
C -2.425 -0.535 0.798
Si -3.163 -1.447 2.239
H 3.158 0.685 0.382
H 4.693 1.008 -0.443
H 3.368 2.175 -0.576
H 1.177 1.691 -1.793
H 0.888 0.294 -2.846
H -0.415 -1.188 1.052
H -3.040 0.087 0.153
H -2.090 -2.199 2.916
H -3.778 -0.494 3.182
H -4.206 -2.376 1.766

SMILES: CSCOC(=O)/C=C/[SiH3]

---

17
C5H6F3NO2
C 0.909 -3.254 -1.333
C 0.764 -2.273 -0.216
O 0.852 -2.501 0.955
O 0.511 -1.021 -0.727
C 0.313 -0.015 0.173
N 0.134 1.146 -0.272
C -0.092 2.165 0.725
C -1.454 2.789 0.524
F -2.430 1.886 0.656
F -1.658 3.739 1.446
F -1.585 3.354 -0.672
H 1.108 -4.238 -0.924
H 1.723 -2.943 -1.984
H -0.002 -3.264 -1.927
H 0.327 -0.327 1.215
H -0.059 1.798 1.755
H 0.642 2.960 0.606

SMILES: CC(=O)O/C=N/CC(F)(F)F

---

22
C7H9NO4S
C 1.421 -0.257 2.950
S 1.715 -0.751 1.257
O 2.702 0.194 0.682
C 0.107 -0.196 0.595
C -1.011 -1.161 0.945
O -1.355 -1.514 2.045
N -1.567 -1.584 -0.242
C -0.993 -1.042 -1.382
O -1.349 -1.281 -2.505
C 0.161 -0.153 -0.938
C 0.081 1.264 -1.439
C -0.722 1.692 -2.579
O -1.180 1.900 -1.232
H 0.534 -0.772 3.314
H 1.291 0.824 2.968
H 2.301 -0.541 3.520
H -0.104 0.784 1.026
H -2.340 -2.228 -0.280
H 1.086 -0.600 -1.312
H 0.938 1.864 -1.153
H -1.281 0.961 -3.143
H -0.434 2.599 -3.096

SMILES: C[S@](=O)[C@@H]1C(=O)NC(=O)[C@H]1[C@H]1CO1